## Tautomers, computed (isolated molecules, 298.15 K, ±1.7 kJ/mol)

| tautomer A | tautomer B | ΔH (A to B) (kJ/mol) | ΔG (A to B) (kJ/mol) | B at equilibrium (%) |
| --- | --- | --- | --- | --- |
| Oc1ccccc1CF | O=C1C=CC=CC1CF | 79.3 | 78.1 | <1 |
| O=C1CC=CC=C1CF | O=C1C=CC=CC1CF | 10.2 | 11.5 | <1 |
| C=C(O)Oc1cc(C(C)C)c(C(=O)OC)o1 | COC(=O)c1oc(OC(C)=O)cc1C(C)C | -109.9 | -111.2 | >99 |